Calculated heats of reaction (gas phase, 298.15 K, from a machine-learned potential, ±3 kJ/mol)

reaction	type	heat of reaction (kJ/mol)	Gibbs energy of reaction (kJ/mol)	log10 K
C#CCC=Cc1cccc(N(C)C)c1 + O → C#CCC(O)Cc1cccc(N(C)C)c1	addition of water to the C=C bond	-46	4	-0.7
C#CCC=Cc1cccc(N(C)C)c1 + O[N+](=O)[O-] → C#CCC=Cc1ccc([N+](=O)[O-])c(N(C)C)c1 + O	nitration of the aromatic ring with nitric acid	-103	-95	16.7
C#CCc1cccc(C=CC(F)(F)F)c1 + [H][H] → C#CCc1cccc(CCC(F)(F)F)c1	hydrogenation of the C=C bond	-124	-86	15.1
C#CCc1cccc(C=CC(F)(F)F)c1 + C → C#CCc1cccc(C=CC)c1 + FC(F)F	exchange of groups with methane	29	21	-3.6
C#CCc1cccc(C=CCC(C)=O)c1 + Cl → C#CCc1cccc(CC(Cl)CC(C)=O)c1	addition of hydrogen chloride to the C=C bond	-62	-12	2.1
C#CCc1cccc(C=CCC(C)=O)c1 + Br → C#CCc1cccc(CC(Br)CC(C)=O)c1	addition of hydrogen bromide to the C=C bond	-70	-20	3.5
C#Cc1cccc(C=CC(C)=O)c1 + [H][H] → C#Cc1cccc(C=CC(C)O)c1	hydrogenation of the C=O bond	-51	-14	2.4
C#Cc1cccc(C=CC(C)=O)c1 + O[N+](=O)[O-] → C#Cc1cc(C=CC(C)=O)ccc1[N+](=O)[O-] + O	nitration of the aromatic ring with nitric acid	-103	-97	17.0
C#Cc1cccc(C=CC(F)F)c1 + O → C#Cc1cccc(CC(O)C(F)F)c1	addition of water to the C=C bond	-40	10	-1.8
C#Cc1cccc(C=CC(F)F)c1 + C → C#C + Cc1cccc(C=CC(F)F)c1	exchange of groups with methane	32	29	-5.0
C#Cc1cccc(C=CCC(=O)O)c1 + ClCl → C#Cc1cccc(C=CCC(=O)O)c1Cl + Cl	chlorination of the aromatic ring	-116	-113	19.8
C#Cc1cccc(C=CCC(=O)O)c1 → C#Cc1cccc(C=CC)c1 + O=C=O	loss of carbon dioxide	-33	-78	13.8
C#Cc1cccc(C=CCF)c1 + O → C#Cc1cccc(C(O)CCF)c1	addition of water to the C=C bond	-40	8	-1.5
C#Cc1cccc(C=CCF)c1 + [H][H] → C#Cc1cccc(CCCF)c1	hydrogenation of the C=C bond	-119	-80	14.0
C#Cc1cccc(C=CCN)c1 + Cl → C#Cc1cccc(C(Cl)CCN)c1	addition of hydrogen chloride to the C=C bond	-55	-7	1.3
C#Cc1cccc(C=CCN)c1 + O[N+](=O)[O-] → C#Cc1cc(C=CCN)cc([N+](=O)[O-])c1 + O	nitration of the aromatic ring with nitric acid	-125	-119	20.8